Conformers, computed (gas phase, atoms numbered as in the SMILES, hydrogens last, ±0.4 kJ/mol)

CC(=O)[C@@]12CN(B(O)O)[C@]13CCCC[C@@H]3OCN2

conformer,shape,relative energy (kJ/mol)
1,C1-C2-C4-C5 -55°; C5-N6-B7-O8 -9°; N6-B7-O8-H24 -8°; N6-B7-O9-H25 179°; C2 on C4 axial; C5 on C4 equatorial; N6 on C10 equatorial; C11 on C10 axial; C14 on C15 equatorial; N6 on C10 axial; C4 on C10 equatorial; O16 on C15 axial,0.0
2,C1-C2-C4-C5 96°; C5-N6-B7-O8 -23°; N6-B7-O8-H24 -176°; N6-B7-O9-H25 -177°; C2 on C4 axial; C5 on C4 equatorial; N6 on C10 equatorial; C11 on C10 axial; C14 on C15 equatorial; N6 on C10 axial; C4 on C10 equatorial; O16 on C15 axial,13.0
3,C1-C2-C4-C5 -54°; C5-N6-B7-O8 168°; N6-B7-O8-H24 179°; N6-B7-O9-H25 180°,15.7
4,C1-C2-C4-C5 117°; C5-N6-B7-O8 -29°; N6-B7-O8-H24 -180°; N6-B7-O9-H25 -180°,24.5

CC(=O)[C@@]12CN(B(O)O)[C@]13CCCC[C@H]3OCN2

conformer,shape,relative energy (kJ/mol)
1,C1-C2-C4-C5 -67°; C5-N6-B7-O8 -16°; N6-B7-O8-H24 -7°; N6-B7-O9-H25 178°,0.0
2,C1-C2-C4-C5 -65°; C5-N6-B7-O8 165°; N6-B7-O8-H24 179°; N6-B7-O9-H25 179°,8.2
3,C1-C2-C4-C5 110°; C5-N6-B7-O8 158°; N6-B7-O8-H24 178°; N6-B7-O9-H25 3°,22.4
4,C1-C2-C4-C5 109°; C5-N6-B7-O8 -25°; N6-B7-O8-H24 -172°; N6-B7-O9-H25 -173°,25.1

CC(=O)[C@@]12COC[C@@H]1[C@@H](F)CN2C(N)=O

conformer,shape,relative energy (kJ/mol)
1,C1-C2-C4-C5 147°; C11-N12-C13-N14 9°; N12-C13-N14-H27 -170°,0.0
2,C1-C2-C4-C5 152°; C11-N12-C13-N14 -5°; N12-C13-N14-H27 -25°,8.0
3,C1-C2-C4-C5 170°; C11-N12-C13-N14 -177°; N12-C13-N14-H27 28°,9.2
4,C1-C2-C4-C5 -56°; C11-N12-C13-N14 -179°; N12-C13-N14-H27 -42°; hydrogen bond N14-H···O3 2.03 Å,14.2
5,C1-C2-C4-C5 -37°; C11-N12-C13-N14 0°; N12-C13-N14-H27 33°,16.4

CC(=O)[C@@]12COC[C@@H]1[C@H](F)CN2C(N)=O

conformer,shape,relative energy (kJ/mol)
1,C1-C2-C4-C5 151°; C11-N12-C13-N14 9°; N12-C13-N14-H27 -170°,0.0
2,C1-C2-C4-C5 -1°; C11-N12-C13-N14 -12°; N12-C13-N14-H27 31°,3.2
3,C1-C2-C4-C5 150°; C11-N12-C13-N14 -10°; N12-C13-N14-H27 -30°,7.1
4,C1-C2-C4-C5 -62°; C11-N12-C13-N14 -179°; N12-C13-N14-H27 -173°; hydrogen bond N14-H···O3 2.08 Å,10.7
5,C1-C2-C4-C5 163°; C11-N12-C13-N14 174°; N12-C13-N14-H27 169°,12.4

CC(=O)[C@@]12COC[C@@H]1C[C@@H]([Si@@](C)(CC(C)(C)C)[C@@H](Cl)C(F)(F)F)C2

conformer,shape,relative energy (kJ/mol)
1,C1-C2-C4-C5 -38°; C9-C10-Si11-C12 68°; C10-Si11-C13-C14 -51°; Si11-C13-C14-C15 76°; C10-Si11-C18-Cl19 171°,0.0
2,C1-C2-C4-C5 -60°; C9-C10-Si11-C12 -168°; C10-Si11-C13-C14 -82°; Si11-C13-C14-C15 -73°; C10-Si11-C18-Cl19 175°,0.5
3,C1-C2-C4-C5 68°; C9-C10-Si11-C12 -62°; C10-Si11-C13-C14 -165°; Si11-C13-C14-C15 -168°; C10-Si11-C18-Cl19 -74°,1.1
4,C1-C2-C4-C5 -160°; C9-C10-Si11-C12 150°; C10-Si11-C13-C14 48°; Si11-C13-C14-C15 170°; C10-Si11-C18-Cl19 57°,3.8
5,C1-C2-C4-C5 67°; C9-C10-Si11-C12 -36°; C10-Si11-C13-C14 -94°; Si11-C13-C14-C15 172°; C10-Si11-C18-Cl19 179°,5.6

CC(=O)[C@@]12CS[C@@H](Cl)C[C@@H]1CCC[C@@H](N(C)C)C2

conformer,shape,relative energy (kJ/mol)
1,C1-C2-C4-C5 36°; C13-C14-N15-C16 -72°; C2 on C4 axial; C18 on C4 equatorial; Cl8 on C7 equatorial; C11 on C10 axial,0.0
2,C1-C2-C4-C5 36°; C13-C14-N15-C16 70°; C2 on C4 axial; C18 on C4 equatorial; Cl8 on C7 equatorial; C11 on C10 axial,1.5
3,C1-C2-C4-C5 36°; C13-C14-N15-C16 -164°; C2 on C4 axial; C18 on C4 equatorial; Cl8 on C7 equatorial; C11 on C10 axial,1.6
4,C1-C2-C4-C5 36°; C13-C14-N15-C16 54°; C2 on C4 axial; C18 on C4 equatorial; Cl8 on C7 equatorial; C11 on C10 axial,1.8
5,C1-C2-C4-C5 -142°; C13-C14-N15-C16 57°,6.1